## Conformers, computed (isolated molecules, atoms numbered as in the SMILES, hydrogens last, machine-learned potential, ±0.1 kcal/mol)

### CS/C(C)=C\N

conformer	shape	ΔE (kcal/mol)
1	C1-S2-C3-C4 95°; C3-C5-N6-H14 -20°	0.00
2	C1-S2-C3-C4 -63°; C3-C5-N6-H14 -150°	0.11

### CS/C(C)=C/OC(F)(F)F

conformer	shape	ΔE (kcal/mol)
1	C1-S2-C3-C4 -64°; C3-C5-O6-C7 162°; C5-O6-C7-F8 61°	0.00
2	C1-S2-C3-C4 61°; C3-C5-O6-C7 179°; C5-O6-C7-F8 -61°	0.03

### CS/C(C)=C\OC(F)(F)F

conformer	shape	ΔE (kcal/mol)
1	C1-S2-C3-C4 24°; C3-C5-O6-C7 138°; C5-O6-C7-F8 59°	0.00
2	C1-S2-C3-C4 144°; C3-C5-O6-C7 -168°; C5-O6-C7-F8 -61°	0.18

### CS/C(C)=C/S(C)(=O)=O

conformer	shape	ΔE (kcal/mol)
1	C1-S2-C3-C4 30°; C3-C5-S6-C7 95°	0.00
2	C1-S2-C3-C4 28°; C3-C5-S6-C7 104°	0.06
3	C1-S2-C3-C4 21°; C3-C5-S6-C7 -90°	0.19
4	C1-S2-C3-C4 30°; C3-C5-S6-C7 -169°	1.34

### CS/C(C)=C\S(C)(=O)=O

conformer	shape	ΔE (kcal/mol)
1	C1-S2-C3-C4 21°; C3-C5-S6-C7 74°	0.00
2	C1-S2-C3-C4 -92°; C3-C5-S6-C7 67°	1.99
3	C1-S2-C3-C4 150°; C3-C5-S6-C7 101°	3.43
4	C1-S2-C3-C4 83°; C3-C5-S6-C7 174°	4.87

### CS/C(C)=C\c1ccco1

conformer	shape	ΔE (kcal/mol)
1	C1-S2-C3-C4 -112°; C3-C5-C6-C7 7°	0.00
2	C1-S2-C3-C4 -87°; C3-C5-C6-C7 0°	0.37
3	C1-S2-C3-C4 -136°; C3-C5-C6-C7 -161°	1.54
4	C1-S2-C3-C4 124°; C3-C5-C6-C7 171°	1.58